# Enthalpies of homolysis, calculated (isolated molecules, 298.15 K, machine-learned potential, ±2 kJ/mol)

## O=C(O)CC=CC(O)[SiH3]

bond: radicals formed | enthalpy of homolysis (kJ/mol)
O-H: [O]C(=O)CC=CC(O)[SiH3] + [H] (hydrogen atom) | 460.9
C-O: O=[C]CC=CC(O)[SiH3] + [OH] (hydroxyl radical) | 458.7
C-H: O=C(O)C[C]=CC(O)[SiH3] + [H] (hydrogen atom) | 451.7
C-H: O=C(O)CC=[C]C(O)[SiH3] + [H] (hydrogen atom) | 450.3
C-C: [CH2]C(=O)O + [CH]=CC(O)[SiH3] | 410.8
O-H: [O]C([SiH3])C=CCC(=O)O + [H] (hydrogen atom) | 404.1
C-C: [CH]=CCC(=O)O + O[CH][SiH3] | 391.2
Si-H: O=C(O)CC=CC(O)[SiH2] + [H] (hydrogen atom) | 385.7
C-H: O=C(O)[CH]C=CC(O)[SiH3] + [H] (hydrogen atom) | 341.2
C-C: O=[C]O + [CH2]C=CC(O)[SiH3] | 326.2
C-O: O=C(O)CC=C[CH][SiH3] + [OH] (hydroxyl radical) | 321.5
C-H: O=C(O)CC=C[C](O)[SiH3] + [H] (hydrogen atom) | 318.2
C-Si: O=C(O)CC=C[CH]O + [SiH3] | 258.1

## CC(CS)CCO

O-H: CC(CS)CC[O] + [H] (hydrogen atom) | 436.7
C-H: [CH2]C(CS)CCO + [H] (hydrogen atom) | 425.1
C-H: CC([CH]CO)CS + [H] (hydrogen atom) | 416.3
C-H: C[C](CS)CCO + [H] (hydrogen atom) | 400.5
C-H: CC([CH]S)CCO + [H] (hydrogen atom) | 394.2
C-O: [CH2]CC(C)CS + [OH] (hydroxyl radical) | 392.5
C-H: CC(CS)C[CH]O + [H] (hydrogen atom) | 391.3
C-C: [CH3] (methyl radical) + OCC[CH]CS | 364.7
C-C: C[CH]CS + [CH2]CO | 363.0
C-C: [CH2]C(C)CS + [CH2]O | 361.9
S-H: CC(C[S])CCO + [H] (hydrogen atom) | 361.2
C-C: C[CH]CCO + [CH2]S | 342.0
C-S: [CH2]C(C)CCO + [SH] (sulfanyl radical) | 313.4

## COC(=O)c1cccc(C(C)=O)n1

C-H: COC(=O)c1cc[c]c(C(C)=O)n1 + [H] (hydrogen atom) | 482.4
C-H: COC(=O)c1[c]ccc(C(C)=O)n1 + [H] (hydrogen atom) | 481.5
C-H: COC(=O)c1c[c]cc(C(C)=O)n1 + [H] (hydrogen atom) | 470.5
C-O: C[O] (methoxy radical) + CC(=O)c1cccc([C]=O)n1 | 422.4
C-C: CO[C]=O + CC(=O)c1ccc[c]n1 | 421.2
C-H: [CH2]OC(=O)c1cccc(C(C)=O)n1 + [H] (hydrogen atom) | 415.2
C-H: [CH2]C(=O)c1cccc(C(=O)OC)n1 + [H] (hydrogen atom) | 399.6
C-C: COC(=O)c1ccc[c]n1 + C[C]=O (acetyl radical) | 394.2
C-C: COC(=O)c1cccc([C]=O)n1 + [CH3] (methyl radical) | 373.2
C-O: [CH3] (methyl radical) + CC(=O)c1cccc(C([O])=O)n1 | 368.4

## CC(C=O)c1ccc(C#N)cc1

C-C: CC(C=O)c1cc[c]cc1 + [C]#N | 558.9
C-H: CC(C=O)c1c[c]c(C#N)cc1 + [H] (hydrogen atom) | 479.2
C-H: CC(C=O)c1[c]cc(C#N)cc1 + [H] (hydrogen atom) | 474.4
C-H: [CH2]C(C=O)c1ccc(C#N)cc1 + [H] (hydrogen atom) | 427.6
C-C: C[CH]C=O + N#Cc1cc[c]cc1 | 384.6
C-H: CC([C]=O)c1ccc(C#N)cc1 + [H] (hydrogen atom) | 376.9
C-H: C[C](C=O)c1ccc(C#N)cc1 + [H] (hydrogen atom) | 340.6
C-C: [CH3] (methyl radical) + N#Cc1ccc([CH]C=O)cc1 | 303.2
C-C: C[CH]c1ccc(C#N)cc1 + [CH]=O (formyl radical) | 288.2

## C=CCCc1ccc(C#N)cc1

C-C: C=CCCc1cc[c]cc1 + [C]#N | 562.6
C-H: C=CCCc1c[c]c(C#N)cc1 + [H] (hydrogen atom) | 478.3
C-H: C=CCCc1[c]cc(C#N)cc1 + [H] (hydrogen atom) | 473.2
C-H: [CH]=CCCc1ccc(C#N)cc1 + [H] (hydrogen atom) | 464.0
C-H: C=[C]CCc1ccc(C#N)cc1 + [H] (hydrogen atom) | 451.1
C-C: [CH2]CC=C + N#Cc1cc[c]cc1 | 435.0
C-C: [CH]=C (vinyl radical) + [CH2]Cc1ccc(C#N)cc1 | 421.8
C-H: C=CC[CH]c1ccc(C#N)cc1 + [H] (hydrogen atom) | 365.4
C-H: C=C[CH]Cc1ccc(C#N)cc1 + [H] (hydrogen atom) | 361.1
C-C: [CH2]C=C (allyl radical) + [CH2]c1ccc(C#N)cc1 | 260.9

## C=CN(C)Cc1ccncc1

C-H: [CH]=CN(C)Cc1ccncc1 + [H] (hydrogen atom) | 477.8
C-H: C=CN(C)Cc1[c]cncc1 + [H] (hydrogen atom) | 473.0
C-H: C=CN(C)Cc1c[c]ncc1 + [H] (hydrogen atom) | 448.0
C-H: C=[C]N(C)Cc1ccncc1 + [H] (hydrogen atom) | 447.1
C-N: [CH]=C (vinyl radical) + C[N]Cc1ccncc1 | 401.1
C-C: [CH2]N(C)C=C + [c]1ccncc1 | 388.5
C-H: [CH2]N(C=C)Cc1ccncc1 + [H] (hydrogen atom) | 381.1
C-H: C=CN(C)[CH]c1ccncc1 + [H] (hydrogen atom) | 352.0
C-N: C=C[N]Cc1ccncc1 + [CH3] (methyl radical) | 291.9
C-N: C=C[N]C + [CH2]c1ccncc1 | 245.0

## CC(=O)c1nc(C=O)co1

C-H: CC(=O)c1nc(C=O)[c]o1 + [H] (hydrogen atom) | 512.0
C-C: CC(=O)c1n[c]co1 + [CH]=O (formyl radical) | 434.5
C-C: C[C]=O (acetyl radical) + O=Cc1co[c]n1 | 432.0
C-H: [CH2]C(=O)c1nc(C=O)co1 + [H] (hydrogen atom) | 400.5
C-H: CC(=O)c1nc([C]=O)co1 + [H] (hydrogen atom) | 385.5
C-C: [CH3] (methyl radical) + O=[C]c1nc(C=O)co1 | 375.3

## CC(=O)Oc1cccc2cc(F)[nH]c12

C-F: CC(=O)Oc1cccc2c[c][nH]c12 + [F] (fluorine atom) | 543.1
C-H: CC(=O)Oc1cccc2[c]c(F)[nH]c12 + [H] (hydrogen atom) | 509.3
C-H: CC(=O)Oc1[c]ccc2cc(F)[nH]c12 + [H] (hydrogen atom) | 481.0
C-H: CC(=O)Oc1cc[c]c2cc(F)[nH]c12 + [H] (hydrogen atom) | 476.8
C-H: CC(=O)Oc1c[c]cc2cc(F)[nH]c12 + [H] (hydrogen atom) | 474.4
C-O: CC([O])=O + Fc1cc2ccc[c]c2[nH]1 | 425.5
C-H: [CH2]C(=O)Oc1cccc2cc(F)[nH]c12 + [H] (hydrogen atom) | 411.6
C-C: [CH3] (methyl radical) + O=[C]Oc1cccc2cc(F)[nH]c12 | 395.5
N-H: CC(=O)Oc1cccc2c1[N]C(F)=C2 + [H] (hydrogen atom) | 367.6
C-O: C[C]=O (acetyl radical) + [O]c1cccc2cc(F)[nH]c12 | 294.6